## Computed conformers of C=C/C=C(/C(=O)Br)c1cccs1 (gas phase, atoms numbered as in the SMILES, hydrogens last, from a machine-learned potential, ±0.4 kJ/mol)

conformer	shape	ΔE (kJ/mol)
1	C1-C2-C3-C4 180°; C3-C4-C5-O6 5°; C3-C4-C8-C9 82°	0.0
2	C1-C2-C3-C4 -18°; C3-C4-C5-O6 -12°; C3-C4-C8-C9 102°	15.9
3	C1-C2-C3-C4 29°; C3-C4-C5-O6 173°; C3-C4-C8-C9 -119°	16.0
4	C1-C2-C3-C4 29°; C3-C4-C5-O6 -180°; C3-C4-C8-C9 66°	16.3